**Conformers (calculated, gas phase, atoms numbered as in the SMILES, hydrogens last, ±0.1 kcal/mol)**

CN(C)/C=C\[C@H]1C[C@H]1CCO:

conformer,shape,relative energy (kcal/mol)
1,C1-N2-C4-C5 -41°; C4-C5-C6-C7 -152°; C7-C8-C9-C10 169°; C8-C9-C10-O11 -91°; C9-C10-O11-H28 55°,0.00
2,C1-N2-C4-C5 -19°; C4-C5-C6-C7 -162°; C7-C8-C9-C10 151°; C8-C9-C10-O11 58°; C9-C10-O11-H28 -179°,0.64
3,C1-N2-C4-C5 -20°; C4-C5-C6-C7 -162°; C7-C8-C9-C10 153°; C8-C9-C10-O11 177°; C9-C10-O11-H28 67°,1.13
4,C1-N2-C4-C5 -157°; C4-C5-C6-C7 -163°; C7-C8-C9-C10 153°; C8-C9-C10-O11 176°; C9-C10-O11-H28 172°,1.31
5,C1-N2-C4-C5 -22°; C4-C5-C6-C7 -147°; C7-C8-C9-C10 -89°; C8-C9-C10-O11 -62°; C9-C10-O11-H28 -64°,2.01

CN(C)/C=C\[C@H]1C[C@@H]1CCO:

conformer,shape,relative energy (kcal/mol)
1,C1-N2-C4-C5 115°; C4-C5-C6-C7 -142°; C7-C8-C9-C10 -156°; C8-C9-C10-O11 65°; C9-C10-O11-H28 -67°,0.00
2,C1-N2-C4-C5 22°; C4-C5-C6-C7 -158°; C7-C8-C9-C10 86°; C8-C9-C10-O11 -63°; C9-C10-O11-H28 52°,3.70
3,C1-N2-C4-C5 20°; C4-C5-C6-C7 -154°; C7-C8-C9-C10 78°; C8-C9-C10-O11 62°; C9-C10-O11-H28 -67°,4.10
4,C1-N2-C4-C5 32°; C4-C5-C6-C7 164°; C7-C8-C9-C10 -140°; C8-C9-C10-O11 -53°; C9-C10-O11-H28 63°,4.43
5,C1-N2-C4-C5 22°; C4-C5-C6-C7 -157°; C7-C8-C9-C10 82°; C8-C9-C10-O11 177°; C9-C10-O11-H28 63°,4.56

N#CCC1=NOCC1:

conformer,shape,relative energy (kcal/mol)
1,C2-C3-C4-N5 -126°,0.00
2,C2-C3-C4-N5 124°,0.16

C1CCC(C[C@H]2CO[C@H]3CCCN[C@H]23)C1:

conformer,shape,relative energy (kcal/mol)
1,C3-C4-C5-C6 179°; C4-C5-C6-C7 -179°; O8 on C9 equatorial; C6 on C14 equatorial,0.00
2,C3-C4-C5-C6 61°; C4-C5-C6-C7 62°; O8 on C9 equatorial; C6 on C14 equatorial,0.02
3,C3-C4-C5-C6 -51°; C4-C5-C6-C7 80°; O8 on C9 equatorial; C6 on C14 equatorial,1.61
4,C3-C4-C5-C6 -54°; C4-C5-C6-C7 84°; O8 on C9 equatorial; C6 on C14 equatorial,1.62
5,C3-C4-C5-C6 64°; C4-C5-C6-C7 -77°; O8 on C9 equatorial; C6 on C14 equatorial,1.84

C1CCC(C[C@H]2CO[C@H]3CCCN[C@@H]23)C1:

conformer,shape,relative energy (kcal/mol)
1,C3-C4-C5-C6 -177°; C4-C5-C6-C7 -180°; O8 on C9 axial; C6 on C14 equatorial,0.00
2,C3-C4-C5-C6 62°; C4-C5-C6-C7 64°; O8 on C9 axial; C6 on C14 equatorial,0.26
3,C3-C4-C5-C6 -168°; C4-C5-C6-C7 172°; O8 on C9 axial; C6 on C14 equatorial,0.60
4,C3-C4-C5-C6 175°; C4-C5-C6-C7 76°; O8 on C9 axial; C6 on C14 equatorial,1.00
5,C3-C4-C5-C6 -79°; C4-C5-C6-C7 67°; O8 on C9 axial; C6 on C14 equatorial,2.60

C1CCC(C[C@H]2CO[C@@H]3CCCN[C@H]23)C1:

conformer,shape,relative energy (kcal/mol)
1,C3-C4-C5-C6 -178°; C4-C5-C6-C7 161°; O8 on C9 axial; C6 on C14 equatorial,0.00
2,C3-C4-C5-C6 177°; C4-C5-C6-C7 64°; O8 on C9 equatorial; C6 on C14 axial,1.33
3,C3-C4-C5-C6 -59°; C4-C5-C6-C7 -179°; O8 on C9 equatorial; C6 on C14 axial,1.69
4,C3-C4-C5-C6 60°; C4-C5-C6-C7 62°,2.42
5,C3-C4-C5-C6 177°; C4-C5-C6-C7 62°,3.27